Conformers (calculated, isolated molecules, atoms numbered as in the SMILES, hydrogens last, machine-learned potential, ±0.1 kcal/mol)

CS(=O)(=O)c1cccc(NC(=O)CC(F)(F)F)c1

conformer	shape	ΔE (kcal/mol)
1	C1-S2-C5-C6 -85°; C8-C9-N10-C11 1°; C9-N10-C11-O12 -2°; N10-C11-C13-C14 -57°; C11-C13-C14-F15 -172°	0.00
2	C1-S2-C5-C6 84°; C8-C9-N10-C11 -1°; C9-N10-C11-O12 -2°; N10-C11-C13-C14 -52°; C11-C13-C14-F15 -52°	0.20
3	C1-S2-C5-C6 -101°; C8-C9-N10-C11 162°; C9-N10-C11-O12 4°; N10-C11-C13-C14 55°; C11-C13-C14-F15 51°	0.40
4	C1-S2-C5-C6 105°; C8-C9-N10-C11 -161°; C9-N10-C11-O12 -6°; N10-C11-C13-C14 -58°; C11-C13-C14-F15 -171°	0.43
5	C1-S2-C5-C6 -83°; C8-C9-N10-C11 2°; C9-N10-C11-O12 2°; N10-C11-C13-C14 -177°; C11-C13-C14-F15 -62°	2.13

CS(=O)(=O)c1cccc(NC(=O)CO)c1

conformer	shape	ΔE (kcal/mol)
1	C1-S2-C5-C6 84°; C8-C9-N10-C11 -4°; C9-N10-C11-O12 1°; N10-C11-C13-O14 -9°; C11-C13-O14-H25 -96°; hydrogen bond N10-H···O14 2.10 Å	0.00
2	C1-S2-C5-C6 -82°; C8-C9-N10-C11 0°; C9-N10-C11-O12 1°; N10-C11-C13-O14 -179°; C11-C13-O14-H25 -2°; hydrogen bond O14-H···O12 2.00 Å	0.38
3	C1-S2-C5-C6 -105°; C8-C9-N10-C11 163°; C9-N10-C11-O12 2°; N10-C11-C13-O14 3°; C11-C13-O14-H25 -174°; hydrogen bond N10-H···O14 2.03 Å	0.40
4	C1-S2-C5-C6 -101°; C8-C9-N10-C11 162°; C9-N10-C11-O12 2°; N10-C11-C13-O14 -6°; C11-C13-O14-H25 -96°; hydrogen bond N10-H···O14 2.11 Å	0.56
5	C1-S2-C5-C6 -101°; C8-C9-N10-C11 168°; C9-N10-C11-O12 2°; N10-C11-C13-O14 -179°; C11-C13-O14-H25 -1°; hydrogen bond O14-H···O12 2.00 Å	1.05

CS(=O)(=O)c1cccc(NC(=O)C[N+](=O)[O-])c1

conformer	shape	ΔE (kcal/mol)
1	C1-S2-C5-C6 -88°; C8-C9-N10-C11 1°; C9-N10-C11-O12 -2°; N10-C11-C13-N14 -38°; C11-C13-N14-O15 64°; hydrogen bond N10-H···O15 1.99 Å	0.00
2	C1-S2-C5-C6 85°; C8-C9-N10-C11 -3°; C9-N10-C11-O12 -1°; N10-C11-C13-N14 -35°; C11-C13-N14-O15 62°; hydrogen bond N10-H···O15 1.98 Å	0.20
3	C1-S2-C5-C6 99°; C8-C9-N10-C11 -167°; C9-N10-C11-O12 -3°; N10-C11-C13-N14 -41°; C11-C13-N14-O15 -115°; hydrogen bond N10-H···O16 2.00 Å	0.28
4	C1-S2-C5-C6 -101°; C8-C9-N10-C11 164°; C9-N10-C11-O12 1°; N10-C11-C13-N14 -33°; C11-C13-N14-O15 -119°; hydrogen bond N10-H···O16 1.98 Å	0.46

CSCC(=O)Nc1cccc(-c2ccccc2)c1

conformer	shape	ΔE (kcal/mol)
1	C1-S2-C3-C4 66°; S2-C3-C4-O5 -150°; C3-C4-N6-C7 -179°; C4-N6-C7-C8 169°; C10-C11-C12-C13 -144°	0.00
2	C1-S2-C3-C4 -66°; S2-C3-C4-O5 154°; C3-C4-N6-C7 -178°; C4-N6-C7-C8 173°; C10-C11-C12-C13 37°	0.05
3	C1-S2-C3-C4 68°; S2-C3-C4-O5 -156°; C3-C4-N6-C7 178°; C4-N6-C7-C8 -1°; C10-C11-C12-C13 38°	0.13
4	C1-S2-C3-C4 67°; S2-C3-C4-O5 -154°; C3-C4-N6-C7 177°; C4-N6-C7-C8 2°; C10-C11-C12-C13 -38°	0.17